## Calculated geometry (gas phase, Å, at the energy minimum)

### CC(=O)[C@@H]1CCC[C@H]2CC[C@H]21, C10H16O

27
CC(=O)[C@@H]1CCC[C@H]2CC[C@H]21
H -2.0224 -0.3834 -1.2202
C 0.0843 3.1122 -0.1090
H -0.8694 -2.4440 -2.1280
C -0.5468 -2.3087 -0.0044
H -0.9605 -0.0160 -2.5589
C 1.4794 -1.0714 1.2087
H 0.9842 0.5137 2.6337
C -0.1992 0.5982 -0.6476
H 1.7786 1.1773 1.1930
C -0.9741 -0.3714 -1.5289
H 2.0053 -1.1355 0.2561
H 1.1176 3.0992 -0.4563
H -0.4374 -1.6056 2.0239
C -0.0316 -1.3422 1.0454
H -1.6113 -2.4862 0.1717
H 0.8488 0.5982 -0.9736
C -0.2321 0.1866 0.8365
C -0.7074 2.0226 -0.7904
H 0.6756 -1.7395 -1.6966
C 1.1228 0.3899 1.5604
H -0.3681 4.0758 -0.3211
H 2.0190 -1.6584 1.9484
C -0.3830 -1.7710 -1.4214
O -1.7164 2.2774 -1.4122
H 0.1057 2.9440 0.9679
H -1.1174 0.6106 1.3150
H -0.0443 -3.2723 0.1080

Rotational constants (GHz): 1.686, 0.952, 0.677

### CC(=O)[C@@H]1CCC[C@@H]2CCC[C@@](OC(C)C)(B(O)O)[C@@H]21, C15H27BO4

47
CC(=O)[C@@H]1CCC[C@@H]2CCC[C@@](OC(C)C)(B(O)O)[C@@H]21
H 0.3803 -1.8372 2.3807
C 1.8770 -0.7217 1.3681
H -1.9797 2.7150 1.8086
C -1.8599 -0.3187 -1.3783
O 0.2183 0.7599 -0.6157
H 2.0790 2.5789 -0.7841
H -1.8916 -1.6531 -3.0619
C 2.3324 -1.8975 0.5123
C -0.5748 -1.1359 0.6370
B -1.9004 1.0650 0.7485
C 0.8329 1.2395 3.2442
H 1.4659 -1.2351 -1.3337
H -0.0268 -3.1766 0.4597
H 1.9852 0.2032 0.8048
O -1.2163 0.0460 3.2364
H 1.7067 0.8271 3.7487
H 0.2972 1.9008 3.9181
O -3.1726 0.6369 0.9911
H 1.1878 1.7917 2.3744
C 1.4043 -2.1019 -0.6757
C -1.2272 -1.4067 -2.2316
H 2.5138 -0.6532 2.2524
C -0.9696 -2.6353 -1.3748
H 0.8035 3.1594 0.3035
H 1.0393 3.9201 -1.2790
H -3.6379 1.1130 1.6797
C 0.4174 1.7468 -2.8177
C 0.4217 -0.9021 1.8046
O -1.3958 2.2505 1.2064
C 0.0984 1.9792 -1.3494
H 1.7172 -2.9780 -1.2500
H 3.3576 -1.7370 0.1751
C -0.0381 -2.3088 -0.2121
H -0.5374 -3.4434 -1.9693
H -1.5054 -1.4811 1.0974
H -0.2911 -1.0536 -2.6658
H -0.2949 1.0704 -3.2838
C -0.9943 0.1210 -0.1785
C 1.0640 2.9754 -0.7356
H 2.3378 -2.8063 1.1240
H 1.4145 1.3151 -2.9119
H -1.9243 -2.9993 -0.9830
H -2.0991 0.5608 -1.9813
H -2.8110 -0.6839 -0.9854
H 0.3997 2.6918 -3.3617
C -0.0838 0.1330 2.7995
H -0.9198 2.3661 -1.2553

Rotational constants (GHz): 0.393, 0.359, 0.311

### CC(=O)[C@@H]1CCC[C@@H]2CCCCCC[C@@H]21, C14H24O

39
CC(=O)[C@@H]1CCC[C@@H]2CCCCCC[C@@H]21
H 0.5475 0.1512 0.9714
H -3.0009 0.4627 1.0616
H 0.4653 3.7992 1.7337
C -1.4445 -1.9071 1.9423
C 1.4335 0.0900 -2.8145
C 0.6912 -1.1011 -2.2227
C -1.2590 0.3156 -0.1705
H -1.5351 1.1375 -0.8327
C 1.0262 1.3766 -0.7074
H 2.5024 -0.0062 -2.5990
H 0.6576 -3.2369 -0.4859
H -1.6385 -2.4602 2.8630
C 0.9126 1.3947 -2.2255
C 0.2699 0.1785 -0.0836
C -1.9187 0.5430 1.1889
H -1.6839 -0.5831 -0.6186
H -2.1725 -0.2780 3.1335
H 2.0815 1.2579 -0.4310
C -0.1370 -2.4744 1.3580
C 0.7795 -1.1316 -0.6983
H 1.4621 2.2492 -2.6231
C -1.4814 -0.4159 2.2997
H 1.0812 -2.0379 -2.6272
H 1.3299 0.0999 -3.9003
C 1.0401 2.9816 1.3089
C 0.0686 -2.3765 -0.1590
H -1.7295 1.5678 1.5210
H -2.2737 -2.1492 1.2700
H 0.9856 2.1065 1.9557
H -0.5013 -0.1283 2.6896
H -0.1306 1.5442 -2.5082
H -0.3629 -1.0489 -2.5152
H -0.9014 -2.4870 -0.6526
H 0.7166 -2.0331 1.8828
H 1.8406 -1.2125 -0.4283
H -0.1200 -3.5358 1.6115
H 2.0900 3.2724 1.2461
C 0.5375 2.6659 -0.0789
O -0.2285 3.4094 -0.6553

Rotational constants (GHz): 0.763, 0.543, 0.373

### CC(=O)[C@@H]1CCC[C@@H]2CCCCCC[C@H]21, C14H24O

39
CC(=O)[C@@H]1CCC[C@@H]2CCCCCC[C@H]21
H -0.9271 -3.1045 -2.6116
O 0.2716 -3.0000 0.1753
H 0.3280 2.6318 2.6999
H 0.4783 3.1908 0.5132
H 0.3172 -0.8560 -2.2491
C 0.2867 -2.5600 -0.9545
H 0.2185 -0.5157 0.7564
C -2.0449 0.1258 2.0874
H 0.6939 1.0069 2.1990
C -1.5683 -0.3109 -0.4250
H -2.7073 1.3357 0.4308
C 0.4564 1.2780 -0.4100
H 2.3429 0.7381 -2.4100
C -0.0537 -0.1598 -0.2407
C 0.0065 -3.4314 -2.1499
H -1.7812 -1.3824 -0.4597
H -0.0751 -4.4718 -1.8510
C -0.1025 2.2717 0.6204
H 3.7160 0.4796 -1.3444
H -1.3851 -0.7412 2.1774
H 2.4961 -1.3506 -0.1881
C -2.5086 0.2834 0.6327
C 2.6284 0.4178 -1.4034
C 0.6400 -1.1079 -1.2316
H -1.1264 2.5446 0.3691
H -3.4692 -0.2205 0.5110
H 2.3030 2.3675 -0.5378
H -1.8381 0.0858 -1.4098
C 1.9859 1.3350 -0.3762
H -2.9147 -0.0966 2.7081
H 0.7909 -3.3112 -2.8981
H 2.6137 -1.6866 -1.9107
H -1.2225 1.1848 3.7526
H 2.3351 1.0512 0.6223
C 2.1695 -1.0116 -1.1750
H 0.1411 1.6204 -1.4050
H -2.0788 2.1988 2.6138
C -0.0410 1.8079 2.0865
C -1.3751 1.3632 2.6856

Rotational constants (GHz): 0.811, 0.492, 0.360

### CC(=O)[C@@H]1CCC[C@H]2CCCCCC[C@@H]21, C14H24O

39
CC(=O)[C@@H]1CCC[C@H]2CCCCCC[C@@H]21
C 1.1856 -1.1320 3.2051
H 0.2749 3.2153 0.3839
C 0.4659 0.9859 1.8833
H 0.7661 -0.7067 -4.6128
H -1.6509 1.5765 -3.0872
O 1.4019 -0.0102 -2.2789
C -0.0990 -0.7589 -3.9590
H -0.9409 -0.2239 -4.3975
C 0.2481 -0.2087 -2.5962
C -0.9307 0.0811 -1.6812
C -1.4925 1.4735 -2.0116
C -0.3719 2.4185 0.0108
C 1.6120 0.0721 2.3659
C 0.6935 -2.3440 2.4230
H -0.4036 -1.8008 -3.8454
H 0.4050 -0.8143 3.9036
H 1.2192 1.0042 -0.1238
H -0.9737 -3.0471 1.2980
H 0.3784 2.5392 -1.9961
H 0.4049 -3.1130 3.1431
H -1.2216 -1.4631 1.9742
C -0.6312 -0.0709 -0.1793
H 2.2019 -0.2680 1.5115
H -1.3321 2.5227 0.5306
C 0.2460 1.0657 0.3688
C -0.4788 -2.0912 1.4754
H 2.0306 -1.4514 3.8190
H -0.4718 0.7045 2.3725
C -0.5879 2.5785 -1.4869
H -1.7004 -0.6545 -1.9380
H 0.9782 -1.4978 -0.0296
H -1.6079 0.0241 0.3166
H -2.4743 1.5589 -1.5383
H 2.2914 0.6735 2.9713
C -0.1043 -1.4844 0.1074
H 0.6782 2.0003 2.2275
H 1.5242 -2.7620 1.8465
H -0.5043 -2.1437 -0.6681
H -1.0282 3.5521 -1.7080

Rotational constants (GHz): 0.940, 0.428, 0.352